Computed isomers (gas phase, 298.15 K):

C4H8O2S (±1.4 kJ/mol):

isomer,ΔH relative to the lowest isomer listed (kJ/mol)
O=C(CS)CCO,0
CS[C@@H](O)CC=O,21
C=C(C)S(C)(=O)=O,58
C/C(O)=C/[S@@](C)=O,65

C9H10N2S (±2 kJ/mol):

isomer,ΔH relative to the lowest isomer listed (kJ/mol)
N#Cc1ccc([C@@H](N)CS)cc1,0
CS[C@@H](C#N)Cc1ccncc1,35
Nc1ccc(/N=C/C=C\S)cc1,58
C/N=C(\CCC#N)c1cccs1,71
C/N=C(/CC#N)Cc1cccs1,80
C=C[C@@](N)(C#N)Cc1cccs1,89

C12H15NSi (±1 kJ/mol):

isomer,ΔH relative to the lowest isomer listed (kJ/mol)
Nc1ccc([C@H]2C=C[C@@H]([SiH3])C=C2)cc1,0
Nc1ccc([C@H]2C=C[C@H]([SiH3])C=C2)cc1,0